Conformers (calculated, isolated molecules, atoms numbered as in the SMILES, hydrogens last, ±0.004 eV)

**CC(C)[C@@H]1CC[C@H]2CC[C@@H]21**

conformer	shape	energy above the lowest (eV)
1	C1-C2-C4-C5 -180°	0.000
2	C1-C2-C4-C5 -173°	0.077
3	C1-C2-C4-C5 -65°	0.094

**CC(C)[C@@H]1CC[C@H]2CC[C@H]21**

conformer	shape	energy above the lowest (eV)
1	C1-C2-C4-C5 -172°	0.000
2	C1-C2-C4-C5 -177°	0.029
3	C1-C2-C4-C5 -69°	0.032
4	C1-C2-C4-C5 62°	0.044
5	C1-C2-C4-C5 -72°	0.080

**O=CC[C@@H](CCCO)Cc1ccccc1**

conformer	shape	energy above the lowest (eV)
1	O1-C2-C3-C4 3°; C2-C3-C4-C5 71°; C3-C4-C5-C6 -152°; C4-C5-C6-C7 60°; C5-C6-C7-O8 58°; hydrogen bond O8-H···O1 1.99 Å	0.000
2	O1-C2-C3-C4 86°; C2-C3-C4-C5 -69°; C3-C4-C5-C6 -68°; C4-C5-C6-C7 114°; C5-C6-C7-O8 -70°; hydrogen bond O8-H···O1 1.93 Å	0.069
3	O1-C2-C3-C4 6°; C2-C3-C4-C5 72°; C3-C4-C5-C6 -172°; C4-C5-C6-C7 172°; C5-C6-C7-O8 177°	0.090
4	O1-C2-C3-C4 120°; C2-C3-C4-C5 170°; C3-C4-C5-C6 -169°; C4-C5-C6-C7 -175°; C5-C6-C7-O8 70°	0.090
5	O1-C2-C3-C4 -2°; C2-C3-C4-C5 -62°; C3-C4-C5-C6 -56°; C4-C5-C6-C7 -169°; C5-C6-C7-O8 63°	0.103

**c1cnc2c3c(ncc2n1)CCCC3**

conformer	shape	energy above the lowest (eV)
1	differs in other angles	0.000
2	differs in other angles	0.156

**C[Si](C)(CN)c1nccnc1Cl**

conformer	shape	energy above the lowest (eV)
1	C1-Si2-C4-N5 -58°; Si2-C4-N5-H21 173°; C1-Si2-C6-N7 119°	0.000
2	C1-Si2-C4-N5 164°; Si2-C4-N5-H21 -69°; C1-Si2-C6-N7 113°	0.044
3	C1-Si2-C4-N5 58°; Si2-C4-N5-H21 -70°; C1-Si2-C6-N7 119°	0.054
4	C1-Si2-C4-N5 -51°; Si2-C4-N5-H21 -174°; C1-Si2-C6-N7 122°	0.062
5	C1-Si2-C4-N5 -55°; Si2-C4-N5-H21 -59°; C1-Si2-C6-N7 117°	0.062

**CP(C)[C@@H]1CCC[C@H]1CCCc1cnsn1**

conformer	shape	energy above the lowest (eV)
1	C1-P2-C4-C5 43°; C7-C8-C9-C10 -65°; C8-C9-C10-C11 -77°; C9-C10-C11-C12 68°; C10-C11-C12-C13 -119°	0.000
2	C1-P2-C4-C5 -177°; C7-C8-C9-C10 -63°; C8-C9-C10-C11 -177°; C9-C10-C11-C12 -63°; C10-C11-C12-C13 108°	0.019
3	C1-P2-C4-C5 -66°; C7-C8-C9-C10 -174°; C8-C9-C10-C11 -174°; C9-C10-C11-C12 65°; C10-C11-C12-C13 -139°	0.026
4	C1-P2-C4-C5 -58°; C7-C8-C9-C10 -63°; C8-C9-C10-C11 -176°; C9-C10-C11-C12 -61°; C10-C11-C12-C13 120°	0.037
5	C1-P2-C4-C5 -69°; C7-C8-C9-C10 -73°; C8-C9-C10-C11 -179°; C9-C10-C11-C12 -179°; C10-C11-C12-C13 -82°	0.044